**Electron affinities of radicals (calculated, gas phase, 298.15 K, ±0.6 kcal/mol)**

radical: anion, electron affinity (kcal/mol)
- O=C([CH]c1ccco1)SCC1CC1: O=C([CH-]c1ccco1)SCC1CC1, 49.9
- [NH]C(=O)c1cccc(C=CCC(F)(F)F)c1: [NH-]C(=O)c1cccc(C=CCC(F)(F)F)c1, 74.4
- [NH]C(=O)c1cccc2ccc(C=O)cc12: [NH-]C(=O)c1cccc2ccc(C=O)cc12, 78.5